# Calculated isomers of C12H13FO (gas phase, 298.15 K, ±0.2 kcal/mol)

isomer                         ΔH relative to the lowest isomer listed (kcal/mol)
CC/C=C/[C@@H](C=O)c1ccc(F)cc1  0.0
CC/C=C\[C@@H](C=O)c1ccc(F)cc1  0.6